Calculated geometry (isolated molecules, Å, at the energy minimum)

**OCc1ccccc1/C=N/c1cn[nH]n1, C10H10N4O**

Rotational constants (GHz): 1.465, 0.315, 0.264

25
OCc1ccccc1/C=N/c1cn[nH]n1 C10H10N4O
O -1.18 0.91 2.10
C -1.28 1.61 0.88
C -1.63 0.72 -0.29
C -2.89 0.84 -0.87
C -3.27 0.07 -1.96
C -2.38 -0.85 -2.51
C -1.12 -0.98 -1.95
C -0.73 -0.22 -0.84
C 0.63 -0.47 -0.35
N 1.08 -0.06 0.77
C 2.40 -0.37 1.10
C 3.04 -0.06 2.31
N 4.29 -0.50 2.26
N 4.36 -1.04 1.05
N 3.27 -1.00 0.31
H -0.34 0.43 2.03
H -0.36 2.15 0.66
H -2.08 2.34 1.01
H -3.58 1.56 -0.46
H -4.26 0.19 -2.39
H -2.67 -1.46 -3.35
H -0.42 -1.69 -2.37
H 1.26 -1.06 -1.02
H 2.65 0.44 3.18
H 5.21 -1.46 0.71

**OCc1ccccc1/C=N\c1cn[nH]n1, C10H10N4O**

Rotational constants (GHz): 0.922, 0.499, 0.443

25
OCc1ccccc1/C=N\c1cn[nH]n1 C10H10N4O
O -0.09 -2.32 1.49
C -0.14 -2.46 0.08
C 0.58 -1.33 -0.62
C 1.97 -1.34 -0.71
C 2.65 -0.26 -1.26
C 1.95 0.85 -1.72
C 0.57 0.87 -1.63
C -0.12 -0.21 -1.08
C -1.61 -0.15 -1.04
N -2.33 0.50 -0.22
C -1.71 1.15 0.86
C -1.86 2.49 1.25
N -1.15 2.68 2.37
N -0.64 1.49 2.61
N -0.94 0.53 1.75
H -0.39 -1.42 1.70
H -1.18 -2.52 -0.27
H 0.35 -3.41 -0.15
H 2.51 -2.19 -0.33
H 3.73 -0.29 -1.32
H 2.48 1.69 -2.14
H 0.01 1.73 -1.98
H -2.15 -0.68 -1.82
H -2.41 3.29 0.79
H -0.07 1.31 3.42

**OCc1ccccc1CCCc1ccno1, C13H15NO2**

Rotational constants (GHz): 1.171, 0.310, 0.263

31
OCc1ccccc1CCCc1ccno1 C13H15NO2
O -0.62 1.59 1.60
C -1.51 0.56 1.17
C -0.89 -0.81 1.33
C -0.95 -1.39 2.60
C -0.35 -2.60 2.88
C 0.31 -3.28 1.86
C 0.36 -2.72 0.59
C -0.23 -1.49 0.29
C -0.12 -0.99 -1.13
C 1.28 -0.49 -1.49
C 1.58 0.90 -0.95
C 0.79 1.96 -1.63
C -0.10 2.90 -1.21
C -0.47 3.56 -2.41
N 0.13 3.07 -3.46
O 0.94 2.05 -2.97
H -0.30 1.35 2.48
H -1.75 0.79 0.14
H -2.44 0.60 1.75
H -1.49 -0.86 3.38
H -0.41 -3.03 3.87
H 0.78 -4.23 2.05
H 0.86 -3.26 -0.21
H -0.85 -0.21 -1.34
H -0.37 -1.83 -1.79
H 1.39 -0.48 -2.58
H 2.02 -1.20 -1.11
H 2.65 1.12 -1.09
H 1.37 0.96 0.12
H -0.42 3.07 -0.20
H -1.16 4.38 -2.54